**Computed tautomers (isolated molecules, 298.15 K, machine-learned potential, ±2 kJ/mol)**

tautomer A                   tautomer B                      ΔH (A to B) (kJ/mol)  ΔG (A to B) (kJ/mol)
C[Si](C)(C)C(C(=O)O)C(=O)O   C[Si](C)(C)C(C(=O)O)=C(O)O      41                    43
CC(=O)OC1CCCC1O              C=C(O)OC1CCCC1O                 118                   117
CC(C)(C)c1cnc(Cc2ccccc2)nc1  CC(C)(C)C1=CNC(=Cc2ccccc2)N=C1  81                    81